## Enthalpies of isomers (calculated, gas phase, 298.15 K)

### C4H5F3O2 (±1.7 kJ/mol)

isomer	ΔH relative to the lowest isomer listed (kJ/mol)
O=C(O)C[C@H](F)C(F)F	6
O=C(O)[C@H](F)CC(F)F	14
C/C(O)=C/OC(F)(F)F	69
C[C@H](C=O)OC(F)(F)F	53
O=C(CO)CC(F)(F)F	39
COC(=O)CC(F)(F)F	0

### C9H8N2 (±0.9 kJ/mol)

isomer	ΔH relative to the lowest isomer listed (kJ/mol)
N#C/C=C\c1ccc(N)cc1	1
N#C/C=C/c1ccc(N)cc1	0

### C12H11ClF2 (±1 kJ/mol)

isomer	ΔH relative to the lowest isomer listed (kJ/mol)
FC(F)/C=C/[C@H]1C[C@H]1c1ccc(Cl)cc1	0
FC(F)/C=C\[C@H]1C[C@@H]1c1ccc(Cl)cc1	9
FC(F)/C=C/[C@H]1C[C@@H]1c1ccc(Cl)cc1	3
FC(F)/C=C\[C@H]1C[C@H]1c1ccc(Cl)cc1	9

### C8H15NO2S (±2 kJ/mol)

isomer	ΔH relative to the lowest isomer listed (kJ/mol)
C=C(CO/C=C\N(C)C)[S@](C)=O	260
C=C[C@H]1CCCC[C@@H]1S(N)(=O)=O	0
C[S@](=O)[C@H]1NC(=O)[C@@H]1C(C)(C)C	47
CC(C)[C@H]1CC[C@H]([N+](=O)[O-])CS1	189
CN(C)C1=CCC[C@H]1S(C)(=O)=O	67

### C16H22N2O3 (±4 kJ/mol)

isomer	ΔH relative to the lowest isomer listed (kJ/mol)
c1cnc2c(c1)C[C@H]1OCC[C@@H](CO[C@H]3CCCN3)[C@H]1O2	125
C/C=C(/CO)[C@H]1NC[C@H](C#Cc2ncco2)C[C@@H]1CCO	355
O=C(CC1(C(=O)O)CCCCC1)[C@H]1CCCc2c[nH]nc21	0
O/N=C/c1c(CNC2CCOCC2)ccc2c1CCOC2	297
CO[C@]1(COc2ccccc2C)C[C@@H](C(=O)C2CC2)NN1	298
CC(C)[C@H]1C[C@]1(OCC(C)(C)C#N)C(=O)Nc1ccoc1	188
CC(C)[C@H]1CO[C@H](CNc2ccccn2)[C@@H](C=O)[C@@H]1C=O	135
O=C(N[C@H]1CCCc2cccnc21)C1COCCCOC1	101

### C11H22N2O3S (±1.1 kJ/mol)

isomer	ΔH relative to the lowest isomer listed (kJ/mol)
NS(=O)(=O)[C@H]1C[C@H](CCO)[C@H]2CNCC[C@H]2C1	1
NS(=O)(=O)[C@H]1C[C@H](CCO)[C@@H]2CNCC[C@H]2C1	17
NS(=O)(=O)[C@H]1C[C@@H](CCO)[C@H]2CNCC[C@@H]2C1	12
NS(=O)(=O)[C@H]1C[C@H](CCO)[C@@H]2CNCC[C@@H]2C1	0

### C8H13NO4S (±1 kJ/mol)

isomer	ΔH relative to the lowest isomer listed (kJ/mol)
C=C[C@H](OC(=O)CNC(C)=O)[S@](C)=O	1
C=C[C@H](OC(=O)CNC(C)=O)[S@@](C)=O	0

### C7H12OS2 (±0.8 kJ/mol)

isomer	ΔH relative to the lowest isomer listed (kJ/mol)
C1CS[C@H]2OCSC[C@@H]2C1	21
C1CS[C@H]2OCSC[C@H]2C1	0